Computed bonds broken and formed (isolated molecules, 298.15 K, bond dissociation enthalpies in kcal/mol, ±0.5 kcal/mol):

N#Cc1ccc(S)s1 + chlorine (ClCl) -> N#Cc1cc(Cl)c(S)s1 + hydrogen chloride (Cl); broken C-H in N#Cc1ccc(S)s1 117.1, Cl-Cl in chlorine (ClCl) 57.8; formed C-Cl in N#Cc1cc(Cl)c(S)s1 98.4, H-Cl in hydrogen chloride (Cl) 103.0; ΔH 174.9 - 201.4 = -26.5 kcal/mol

CC(=O)NCSCC(C)C + methane (C) -> CCNC(C)=O + CC(C)CS; broken C-S in CC(=O)NCSCC(C)C 68.9, C-H in methane (C) 104.7; formed C-C in CCNC(C)=O 83.6, S-H in CC(C)CS 86.7; ΔH 173.6 - 170.3 = 3.3 kcal/mol

CC(=O)c1ncc(C)cn1 + ammonia (N) -> methylamine (CN) + CC(=O)c1ncccn1; broken C-C in CC(=O)c1ncc(C)cn1 106.0, N-H in ammonia (N) 107.2; formed C-N in methylamine (CN) 84.2, C-H in CC(=O)c1ncccn1 114.6; ΔH 213.2 - 198.8 = 14.4 kcal/mol

COC(=O)c1cc(C=O)n[nH]1 + hydrogen ([H][H]) -> O=Cc1cc(C=O)[nH]n1 + methanol (CO); broken C-O in COC(=O)c1cc(C=O)n[nH]1 102.6, H-H in hydrogen ([H][H]) 104.1; formed C-H in O=Cc1cc(C=O)[nH]n1 92.7, O-H in methanol (CO) 104.7; ΔH 206.7 - 197.4 = 9.3 kcal/mol

OCc1ccc(F)s1 + water (O) -> OCO + 2-fluorothiophene (Fc1cccs1); broken C-C in OCc1ccc(F)s1 104.7, O-H in water (O) 118.6; formed C-O in OCO 98.7, C-H in 2-fluorothiophene (Fc1cccs1) 118.0; ΔH 223.3 - 216.7 = 6.6 kcal/mol

CC(=O)Oc1ncc(C)cn1 + hydrogen chloride (Cl) -> CC(=O)OCl + Cc1cncnc1; broken O-C in CC(=O)Oc1ncc(C)cn1 101.1, Cl-H in hydrogen chloride (Cl) 103.0; formed O-Cl in CC(=O)OCl 47.0, C-H in Cc1cncnc1 109.1; ΔH 204.1 - 156.1 = 48.0 kcal/mol